Electron affinities of radicals (calculated, gas phase, 298.15 K, ±2 kJ/mol)

radical: anion; electron affinity (kJ/mol)
CC(=O)[CH]Nc1cccc(C(C)C)c1: CC(=O)[CH-]Nc1cccc(C(C)C)c1; 145
CC(=O)[CH]Nc1cccc(Cc2ccccc2)c1: CC(=O)[CH-]Nc1cccc(Cc2ccccc2)c1; 148
CC(=O)C[N]c1cccc(C(C)C)c1: CC(=O)C[N-]c1cccc(C(C)C)c1; 195
CC(=O)C[N]c1cccc(Cc2ccccc2)c1: CC(=O)C[N-]c1cccc(Cc2ccccc2)c1; 201
[CH2]C(=O)c1cccc(NCC(C)=O)c1: [CH2-]C(=O)c1cccc(NCC(C)=O)c1; 201
CC(=O)C[N]c1cccc(C(C)=O)c1: CC(=O)C[N-]c1cccc(C(C)=O)c1; 222
[CH2]C(=O)CNc1cccc(C(C)C)c1: [CH2-]C(=O)CNc1cccc(C(C)C)c1; 223
[CH2]C(=O)CNc1cccc(Cc2ccccc2)c1: [CH2-]C(=O)CNc1cccc(Cc2ccccc2)c1; 225
CC(=O)C[N]c1cccc(C=O)c1: CC(=O)C[N-]c1cccc(C=O)c1; 234
[CH2]C(=O)CNc1cccc(C(C)=O)c1: [CH2-]C(=O)CNc1cccc(C(C)=O)c1; 237
[CH2]C(=O)CNc1cccc(C=O)c1: [CH2-]C(=O)CNc1cccc(C=O)c1; 240